Calculated positions (Å), relaxed positions (Å), forces (eV/Å, ±0.009) and work on the way back, half of force times distance (eV), a distorted molecule. Atoms in the order of the SMILES, hydrogens last

## CSC1=C[C@@H](c2ccncc2)C1

atom x y z x0 y0 z0 Fx Fy Fz work
C1 -1.312 -3.784 -1.004 -1.312 -3.784 -1.004 -0.002 -0.016 -0.005 0.000
S2 0.262 -3.529 -0.171 0.262 -3.529 -0.171 -0.012 -0.010 -0.002 0.000
C3 0.437 -1.835 -0.446 0.437 -1.835 -0.446 -0.010 0.050 -0.021 0.000
C4 -0.276 -0.867 -1.054 -0.276 -0.867 -1.054 0.048 -0.024 0.024 0.000
C5 0.746 0.216 -0.757 0.746 0.216 -0.757 0.003 -0.026 -0.010 0.000
C6 0.314 1.356 0.116 0.314 1.356 0.116 -0.459 -0.605 0.496 0.000
C7 0.723 2.661 -0.137 0.723 2.661 -0.137 -0.249 0.979 0.621 0.000
C8 0.316 3.682 0.715 0.316 3.682 0.715 -1.462 -0.529 2.003 0.000
N9 -0.534 3.472 1.894 -0.457 3.491 1.786 3.206 2.361 -4.047 0.364
C10 -0.847 2.234 2.024 -0.847 2.234 2.024 -1.294 -1.439 1.501 0.000
C11 -0.497 1.151 1.231 -0.497 1.151 1.231 0.505 -0.316 -0.836 0.000
C12 1.567 -0.916 -0.039 1.567 -0.916 -0.039 0.046 -0.024 -0.050 0.000
H13 -2.086 -3.175 -0.543 -2.086 -3.175 -0.543 0.003 0.002 0.004 0.000
H14 -1.565 -4.835 -0.895 -1.565 -4.835 -0.895 0.003 0.010 -0.002 0.000
H15 -1.224 -3.539 -2.060 -1.224 -3.539 -2.060 0.001 0.005 0.007 0.000
H16 -1.222 -0.843 -1.574 -1.222 -0.843 -1.574 -0.015 0.004 0.001 0.000
H17 1.258 0.601 -1.641 1.258 0.601 -1.641 -0.005 0.000 0.005 0.000
H18 1.351 2.885 -0.989 1.351 2.885 -0.989 -0.005 0.055 0.018 0.000
H19 0.625 4.702 0.529 0.625 4.702 0.529 -0.125 -0.025 0.172 0.000
H20 -1.475 2.090 2.893 -1.475 2.090 2.893 -0.149 -0.535 0.078 0.000
H21 -0.855 0.158 1.475 -0.855 0.158 1.475 0.003 0.071 0.008 0.000
H22 2.536 -1.136 -0.489 2.536 -1.136 -0.489 -0.031 0.004 0.013 0.000
H23 1.682 -0.767 1.033 1.682 -0.767 1.033 -0.004 0.012 0.020 0.000

Sum of the work: 0.364 eV. Energy above the relaxed shape: 0.403 eV